Bond strengths (computed, isolated molecules, 298.15 K, ±0.4 kcal/mol)

Cc1ccc(C2CC2)o1:

| bond | radicals formed | bond dissociation enthalpy (kcal/mol) |
| --- | --- | --- |
| C-C | Cc1cc[c]o1 + [CH]1CC1 | 121.0 |
| C-H | Cc1c[c]c(C2CC2)o1 + hydrogen atom, [H] | 119.6 |
| C-H | Cc1[c]cc(C2CC2)o1 + hydrogen atom, [H] | 119.6 |
| C-C | methyl radical, [CH3] + [c]1ccc(C2CC2)o1 | 112.4 |
| C-H | Cc1ccc(C2[CH]C2)o1 + hydrogen atom, [H] | 108.8 |
| C-H | Cc1ccc([C]2CC2)o1 + hydrogen atom, [H] | 95.4 |
| C-H | [CH2]c1ccc(C2CC2)o1 + hydrogen atom, [H] | 86.3 |

Cc1ccc(CO)o1:

| bond | radicals formed | bond dissociation enthalpy (kcal/mol) |
| --- | --- | --- |
| C-H | Cc1c[c]c(CO)o1 + hydrogen atom, [H] | 119.9 |
| C-H | Cc1[c]cc(CO)o1 + hydrogen atom, [H] | 119.8 |
| C-C | methyl radical, [CH3] + OCc1cc[c]o1 | 113.0 |
| C-C | Cc1cc[c]o1 + [CH2]O | 107.8 |
| O-H | Cc1ccc(C[O])o1 + hydrogen atom, [H] | 106.2 |
| C-H | [CH2]c1ccc(CO)o1 + hydrogen atom, [H] | 86.6 |
| C-H | Cc1ccc([CH]O)o1 + hydrogen atom, [H] | 80.9 |
| C-O | [CH2]c1ccc(C)o1 + hydroxyl radical, [OH] | 77.2 |

Cc1ccc(F)o1:

| bond | radicals formed | bond dissociation enthalpy (kcal/mol) |
| --- | --- | --- |
| C-F | Cc1cc[c]o1 + fluorine atom, [F] | 130.5 |
| C-H | Cc1c[c]c(F)o1 + hydrogen atom, [H] | 121.8 |
| C-H | Cc1[c]cc(F)o1 + hydrogen atom, [H] | 119.8 |
| C-C | methyl radical, [CH3] + Fc1cc[c]o1 | 114.2 |
| C-H | [CH2]c1ccc(F)o1 + hydrogen atom, [H] | 86.6 |

Cc1ccc(N)o1:

| bond | radicals formed | bond dissociation enthalpy (kcal/mol) |
| --- | --- | --- |
| C-H | Cc1c[c]c(N)o1 + hydrogen atom, [H] | 120.4 |
| C-H | Cc1[c]cc(N)o1 + hydrogen atom, [H] | 119.4 |
| C-C | methyl radical, [CH3] + Nc1cc[c]o1 | 113.2 |
| C-N | Cc1cc[c]o1 + amino radical, [NH2] | 110.4 |
| C-H | [CH2]c1ccc(N)o1 + hydrogen atom, [H] | 84.6 |
| N-H | Cc1ccc([NH])o1 + hydrogen atom, [H] | 77.0 |